Bond dissociation enthalpies, calculated (isolated molecules, 298.15 K, ±0.5 kcal/mol)

C#CC1CC1C=Cc1ccc(F)cc1

bond: radicals formed; bond dissociation enthalpy (kcal/mol)
- C-H: C#CC1C[C]1C=Cc1ccc(F)cc1 + hydrogen atom, [H]; 92.4
- C-H: C#C[C]1CC1C=Cc1ccc(F)cc1 + hydrogen atom, [H]; 99.1
- C-H: C#CC1CC1C=[C]c1ccc(F)cc1 + hydrogen atom, [H]; 104.9
- C-H: C#CC1CC1[C]=Cc1ccc(F)cc1 + hydrogen atom, [H]; 107.4
- C-H: C#CC1[CH]C1C=Cc1ccc(F)cc1 + hydrogen atom, [H]; 109.9
- C-C: C#CC1[CH]C1 + [CH]=Cc1ccc(F)cc1; 112.8
- C-H: C#CC1CC1C=Cc1[c]cc(F)cc1 + hydrogen atom, [H]; 113.1
- C-H: C#CC1CC1C=Cc1c[c]c(F)cc1 + hydrogen atom, [H]; 115.2
- C-C: [CH]=CC1CC1C#C + Fc1cc[c]cc1; 118.0
- C-F: C#CC1CC1C=Cc1cc[c]cc1 + fluorine atom, [F]; 126.8
- C-H: [C]#CC1CC1C=Cc1ccc(F)cc1 + hydrogen atom, [H]; 130.8
- C-C: [C]#C + Fc1ccc(C=CC2[CH]C2)cc1; 135.4

NCN1CCC(F)CC1=O

- C-N: amino radical, [NH2] + [CH2]N1CCC(F)CC1=O; 82.8
- C-N: [CH2]N + O=C1CC(F)CC[N]1; 90.0
- C-H: NCN1[CH]CC(F)CC1=O + hydrogen atom, [H]; 91.0
- C-H: N[CH]N1CCC(F)CC1=O + hydrogen atom, [H]; 94.1
- C-H: NCN1CCC(F)[CH]C1=O + hydrogen atom, [H]; 96.2
- C-H: NCN1CC[C](F)CC1=O + hydrogen atom, [H]; 99.4
- C-H: NCN1C[CH]C(F)CC1=O + hydrogen atom, [H]; 101.1
- N-H: [NH]CN1CCC(F)CC1=O + hydrogen atom, [H]; 101.6
- C-F: NCN1CC[CH]CC1=O + fluorine atom, [F]; 114.6